**Tautomeric equilibria, computed (gas phase, 298.15 K, ±0.4 kcal/mol)**

tautomer A: tautomer B, ΔH (A to B) (kcal/mol), ΔG (A to B) (kcal/mol)
C=C(O)C(O)=CC#N: CC(=O)C(=O)CC#N, -10.2, -11.5
C=C(O)C(=O)CC#N: CC(=O)C(=O)CC#N, -5.4, -6.7
CC(=O)C(O)=CC#N: CC(=O)C(=O)CC#N, 0.7, -0.4
CC(=O)C(O)=CF: CC(=O)C(=O)CF, -1.8, -2.6
C=C(O)C(=O)CF: CC(=O)C(=O)CF, -5.2, -6.3
C=C(O)C(O)=CF: CC(=O)C(=O)CF, -15.0, -16.1
C=C(O)C(=O)[N+](=O)[O-]: CC(=O)C(=O)[N+](=O)[O-], -4.0, -4.9
CC(O)=CC(=O)C(=O)O: CC(=O)CC(=O)C(=O)O, 4.8, 3.7
CC(=O)C=C(O)C(=O)O: CC(=O)CC(=O)C(=O)O, 3.3, 2.5
C=C(O)CC(=O)C(=O)O: CC(=O)CC(=O)C(=O)O, -10.9, -12.0
C=C(O)C=C(O)C(=O)O: CC(=O)CC(=O)C(=O)O, -10.0, -11.2